Computed reaction thermochemistry (gas phase, 298.15 K, from a machine-learned potential, ±0.02 eV)

reaction: type | reaction enthalpy (eV)
C=C(C)CCCO + Cl (hydrogen chloride) ⇌ CC(C)(Cl)CCCO: addition of hydrogen chloride to the C=C bond | -0.744
C=CC(C)CO ⇌ C=CC(=C)C (isoprene) + O (water): loss of water | 0.174